**Enthalpies of homolysis (calculated, isolated molecules, 298.15 K, ±0.5 kcal/mol)**

**C=CCCN=C(CC1CC1)OC**

| bond | radicals formed | enthalpy of homolysis (kcal/mol) |
| --- | --- | --- |
| C-C | [CH2]C=C + [CH2]N=C(CC1CC1)OC | 64.7 |
| C-O | C=CCCN=C([O])CC1CC1 + [CH3] | 72.3 |
| C-N | [CH2]CC=C + COC(=[N])CC1CC1 | 80.3 |
| C-H | C=C[CH]CN=C(CC1CC1)OC + [H] | 86.5 |
| C-H | C=CC[CH]N=C(CC1CC1)OC + [H] | 88.0 |
| C-H | C=CCCN=C([CH]C1CC1)OC + [H] | 89.2 |
| C-C | C=CCCN=[C]OC + [CH2]C1CC1 | 91.0 |
| C-C | [CH2]C(=NCCC=C)OC + [CH]1CC1 | 91.9 |
| C-O | C=CCCN=[C]CC1CC1 + C[O] | 95.7 |
| C-H | [CH2]OC(CC1CC1)=NCCC=C + [H] | 98.4 |
| C-C | [CH]=C + [CH2]CN=C(CC1CC1)OC | 101.5 |
| C-H | C=CCCN=C(C[C]1CC1)OC + [H] | 106.5 |
| C-H | C=[C]CCN=C(CC1CC1)OC + [H] | 107.5 |
| C-H | C=CCCN=C(CC1[CH]C1)OC + [H] | 108.8 |
| C-H | [CH]=CCCN=C(CC1CC1)OC + [H] | 110.9 |

**C=CCCN=C(CC=O)OC**

| bond | radicals formed | enthalpy of homolysis (kcal/mol) |
| --- | --- | --- |
| C-C | [CH2]C=C + [CH2]N=C(CC=O)OC | 64.7 |
| C-O | C=CCCN=C([O])CC=O + [CH3] | 72.8 |
| C-C | [CH2]C(=NCCC=C)OC + [CH]=O | 75.9 |
| C-N | [CH2]CC=C + COC(=[N])CC=O | 82.1 |
| C-C | C=CCCN=[C]OC + [CH2]C=O | 86.0 |
| C-H | C=C[CH]CN=C(CC=O)OC + [H] | 86.9 |
| C-H | C=CC[CH]N=C(CC=O)OC + [H] | 88.5 |
| C-H | C=CCCN=C([CH]C=O)OC + [H] | 88.6 |
| C-H | C=CCCN=C(C[C]=O)OC + [H] | 89.3 |
| C-O | C=CCCN=[C]CC=O + C[O] | 95.6 |
| C-H | [CH2]OC(CC=O)=NCCC=C + [H] | 99.2 |
| C-C | [CH]=C + [CH2]CN=C(CC=O)OC | 101.7 |
| C-H | C=[C]CCN=C(CC=O)OC + [H] | 107.9 |
| C-H | [CH]=CCCN=C(CC=O)OC + [H] | 111.3 |

**C=CCCN=C(CS)OC**

| bond | radicals formed | enthalpy of homolysis (kcal/mol) |
| --- | --- | --- |
| C-C | [CH2]C=C + [CH2]N=C(CS)OC | 64.6 |
| C-S | [CH2]C(=NCCC=C)OC + [SH] | 67.3 |
| C-O | C=CCCN=C([O])CS + [CH3] | 73.1 |
| C-N | [CH2]CC=C + COC(=[N])CS | 81.2 |
| C-H | C=CCCN=C([CH]S)OC + [H] | 85.3 |
| C-H | C=C[CH]CN=C(CS)OC + [H] | 86.8 |
| C-C | C=CCCN=[C]OC + [CH2]S | 86.9 |
| S-H | C=CCCN=C(C[S])OC + [H] | 87.5 |
| C-H | C=CC[CH]N=C(CS)OC + [H] | 87.8 |
| C-O | C=CCCN=[C]CS + C[O] | 96.0 |
| C-H | [CH2]OC(CS)=NCCC=C + [H] | 99.4 |
| C-C | [CH]=C + [CH2]CN=C(CS)OC | 101.2 |
| C-H | C=[C]CCN=C(CS)OC + [H] | 107.3 |
| C-H | [CH]=CCCN=C(CS)OC + [H] | 111.4 |

**C=CCN=C(CP(C)C)OC**

| bond | radicals formed | enthalpy of homolysis (kcal/mol) |
| --- | --- | --- |
| C-N | [CH2]C=C + COC(=[N])CP(C)C | 65.5 |
| C-P | [CH2]C(=NCC=C)OC + C[P]C | 67.9 |
| C-O | C=CCN=C([O])CP(C)C + [CH3] | 71.7 |
| C-P | C=CCN=C(C[P]C)OC + [CH3] | 74.1 |
| C-H | C=C[CH]N=C(CP(C)C)OC + [H] | 77.5 |
| C-C | [CH]=C + [CH2]N=C(CP(C)C)OC | 89.6 |
| C-H | C=CCN=C([CH]P(C)C)OC + [H] | 90.3 |
| C-C | C=CCN=[C]OC + [CH2]P(C)C | 90.4 |
| C-O | C=CCN=[C]CP(C)C + C[O] | 96.1 |
| C-H | [CH2]P(C)CC(=NCC=C)OC + [H] | 97.8 |
| C-H | [CH2]OC(CP(C)C)=NCC=C + [H] | 98.8 |
| C-H | C=[C]CN=C(CP(C)C)OC + [H] | 108.3 |
| C-H | [CH]=CCN=C(CP(C)C)OC + [H] | 111.7 |

**CC#CCN=C(C)OC**

| bond | radicals formed | enthalpy of homolysis (kcal/mol) |
| --- | --- | --- |
| C-N | [CH2]C#CC + COC(C)=[N] | 66.8 |
| C-O | CC#CCN=C(C)[O] + [CH3] | 72.8 |
| C-H | CC#C[CH]N=C(C)OC + [H] | 79.8 |
| C-H | [CH2]C#CCN=C(C)OC + [H] | 90.8 |
| C-C | CC#CCN=[C]OC + [CH3] | 95.7 |
| C-H | [CH2]C(=NCC#CC)OC + [H] | 95.9 |
| C-O | C[C]=NCC#CC + C[O] | 96.9 |
| C-H | [CH2]OC(C)=NCC#CC + [H] | 99.1 |
| C-C | [C]#CC + [CH2]N=C(C)OC | 111.5 |
| C-C | [CH3] + [C]#CCN=C(C)OC | 125.1 |

**CC#CCN=C(CC(N)=O)OC**

| bond | radicals formed | enthalpy of homolysis (kcal/mol) |
| --- | --- | --- |
| C-N | [CH2]C#CC + COC(=[N])CC(N)=O | 69.3 |
| C-O | CC#CCN=C([O])CC(N)=O + [CH3] | 75.1 |
| C-H | CC#C[CH]N=C(CC(N)=O)OC + [H] | 80.3 |
| C-C | [CH2]C(=NCC#CC)OC + N[C]=O | 82.5 |
| C-H | [CH2]C#CCN=C(CC(N)=O)OC + [H] | 91.4 |
| C-H | CC#CCN=C([CH]C(N)=O)OC + [H] | 92.2 |
| C-C | CC#CCN=[C]OC + [CH2]C(N)=O | 93.2 |
| C-O | CC#CCN=[C]CC(N)=O + C[O] | 97.0 |
| C-H | [CH2]OC(CC(N)=O)=NCC#CC + [H] | 100.7 |
| C-N | CC#CCN=C(C[C]=O)OC + [NH2] | 101.1 |
| C-C | [C]#CC + [CH2]N=C(CC(N)=O)OC | 113.2 |
| N-H | CC#CCN=C(CC([NH])=O)OC + [H] | 114.6 |
| C-C | [CH3] + [C]#CCN=C(CC(N)=O)OC | 126.8 |

**CC#CCN=C(CCCl)OC**

| bond | radicals formed | enthalpy of homolysis (kcal/mol) |
| --- | --- | --- |
| C-N | [CH2]C#CC + COC(=[N])CCCl | 68.2 |
| C-O | CC#CCN=C([O])CCCl + [CH3] | 74.6 |
| C-H | CC#C[CH]N=C(CCCl)OC + [H] | 80.4 |
| C-C | [CH2]C(=NCC#CC)OC + [CH2]Cl | 82.7 |
| C-Cl | [CH2]CC(=NCC#CC)OC + [Cl] | 85.7 |
| C-H | [CH2]C#CCN=C(CCCl)OC + [H] | 91.2 |
| C-C | CC#CCN=[C]OC + [CH2]CCl | 94.8 |
| C-H | CC#CCN=C([CH]CCl)OC + [H] | 95.3 |
| C-O | CC#CCN=[C]CCCl + C[O] | 96.9 |
| C-H | CC#CCN=C(C[CH]Cl)OC + [H] | 98.6 |
| C-H | [CH2]OC(CCCl)=NCC#CC + [H] | 99.3 |
| C-C | [C]#CC + [CH2]N=C(CCCl)OC | 112.8 |
| C-C | [CH3] + [C]#CCN=C(CCCl)OC | 125.6 |

**CC#CCN=C(COc1ccccc1)OC**

| bond | radicals formed | enthalpy of homolysis (kcal/mol) |
| --- | --- | --- |
| C-O | [CH2]C(=NCC#CC)OC + [O]c1ccccc1 | 58.1 |
| C-N | [CH2]C#CC + COC(=[N])COc1ccccc1 | 68.1 |
| C-O | CC#CCN=C([O])COc1ccccc1 + [CH3] | 73.7 |
| C-H | CC#C[CH]N=C(COc1ccccc1)OC + [H] | 81.5 |
| C-C | CC#CCN=[C]OC + [CH2]Oc1ccccc1 | 90.5 |
| C-H | CC#CCN=C([CH]Oc1ccccc1)OC + [H] | 90.7 |
| C-H | [CH2]C#CCN=C(COc1ccccc1)OC + [H] | 90.9 |
| C-O | CC#CCN=[C]COc1ccccc1 + C[O] | 96.8 |
| C-H | [CH2]OC(COc1ccccc1)=NCC#CC + [H] | 100.2 |
| C-O | CC#CCN=C(C[O])OC + [c]1ccccc1 | 102.5 |
| C-C | [C]#CC + [CH2]N=C(COc1ccccc1)OC | 111.8 |
| C-H | CC#CCN=C(COc1c[c]ccc1)OC + [H] | 112.5 |
| C-H | CC#CCN=C(COc1[c]cccc1)OC + [H] | 113.1 |
| C-H | CC#CCN=C(COc1cc[c]cc1)OC + [H] | 113.7 |
| C-C | [CH3] + [C]#CCN=C(COc1ccccc1)OC | 125.4 |